# Isomers (calculated, gas phase, 298.15 K)

## C18H22N2 (±4 kJ/mol)

isomer                                        enthalpy above the lowest of these (kJ/mol)
c1ccn(CNc2ccc3c(c2)[C@@H]2CCCC[C@@H]2C3)c1    0
CC[C@@]1(C)C[C@H]([C@H](C)c2ccnnc2)c2ccccc21  55
CC(C)C1(/N=N/c2cccc3ccccc23)CCCC1             63

## C15H16O2 (±1.1 kJ/mol)

isomer                                   enthalpy above the lowest of these (kJ/mol)
COC(=O)[C@H]1C=C[C@@H](c2ccc(C)cc2)C=C1  0
COC(=O)[C@H]1C=C[C@H](c2ccc(C)cc2)C=C1   3

## C11H16N2 (±2 kJ/mol)

isomer                              enthalpy above the lowest of these (kJ/mol)
c1nc2c([nH]1)CC[C@@H]1CCCC[C@@H]21  0
c1cc2c([nH]1)C[C@@H]1CCNC[C@H]1C2   57
CCC[C@@H]1CCc2nnccc2C1              122
c1cnnc(CCC2CCCC2)c1                 158

## C14H17NO2 (±1.1 kJ/mol)

isomer                                  enthalpy above the lowest of these (kJ/mol)
COc1ccc([C@@H]2NC(=O)[C@H]2C2CCC2)cc1   0
COc1ccc([C@@H]2NC(=O)[C@@H]2C2CCC2)cc1  1

## C4H8BN3O3 (±2 kJ/mol)

isomer                  enthalpy above the lowest of these (kJ/mol)
CCc1nc(NB(O)O)no1       0
C[C@@H](Nc1nnco1)B(O)O  116
OCCn1nncc1B(O)O         139
OB(O)CNCc1ncon1         183
CC(C)OB(O)c1nnon1       301

## C9H14N2 (±0.9 kJ/mol)

isomer                                  enthalpy above the lowest of these (kJ/mol)
C#C[C@@H]1C[C@@H]2C[C@H](NN)[C@@H]2C1   0
C#C[C@@H]1C[C@@H]2C[C@@H](NN)[C@@H]2C1  1
C#C[C@@H]1C[C@@H]2C[C@H](NN)[C@H]2C1    82
C#C[C@@H]1C[C@@H]2C[C@@H](NN)[C@H]2C1   88

## C9H16BN5O3 (±1.2 kJ/mol)

isomer                             enthalpy above the lowest of these (kJ/mol)
OB(O)[C@@]1(/N=N/c2ncon2)CCCCNCC1  0
OB(O)[C@@]1(/N=N\c2ncon2)CCCCNCC1  57

## C11H12OS2 (±1 kJ/mol)

isomer                          enthalpy above the lowest of these (kJ/mol)
C[S@@](=O)/C=C/C=C\C=C\c1cccs1  0
C[S@@](=O)\C=C/C=C/C=C/c1cccs1  5
C[S@@](=O)/C=C/C=C\C=C/c1cccs1  13
C[S@@](=O)\C=C/C=C\C=C/c1cccs1  25